Effects of one substituent, calculated (isolated molecules, 298.15 K, ±2 kJ/mol)

Bond dissociation enthalpy

substituent	molecule	product	bond dissociation enthalpy (kJ/mol)
silyl	CS(=O)(=O)C(=O)CCC(=O)[SiH3]	CS(=O)(=O)C(=O)C[CH]C(=O)[SiH3] + [H]	387.8
carboxy	CS(=O)(=O)C(=O)CCC(=O)C(=O)O	CS(=O)(=O)C(=O)C[CH]C(=O)C(=O)O + [H]	388.2
H	CS(=O)(=O)C(=O)CCC=O	CS(=O)(=O)C(=O)C[CH]C=O + [H]	389.4
methylthio	CSC(=O)CCC(=O)S(C)(=O)=O	CSC(=O)[CH]CC(=O)S(C)(=O)=O + [H]	393.1
acetoxy	CC(=O)OC(=O)CCC(=O)S(C)(=O)=O	CC(=O)OC(=O)[CH]CC(=O)S(C)(=O)=O + [H]	398.6

Hydrogenation of the C=C bond with [H][H]

substituent	molecule	product	reaction enthalpy (kJ/mol)
cyano	CSC1=CCCC1C#N	CSC1CCCC1C#N	-111.1
dimethylphosphino	CSC1=CCCC1P(C)C	CSC1CCCC1P(C)C	-108.8
4-(trifluoromethyl)phenyl	CSC1=CCCC1c1ccc(C(F)(F)F)cc1	CSC1CCCC1c1ccc(C(F)(F)F)cc1	-98.4
benzyl	CSC1=CCCC1Cc1ccccc1	CSC1CCCC1Cc1ccccc1	-97.5
H	CSC1=CCCC1	CSC1CCCC1	-96.9

Proton affinity

substituent	molecule	product	proton affinity (kJ/mol)
formyl	O=Cc1ncccn1	O=Cc1nccc[nH+]1	889.2
hydroxy	Oc1ncccn1	Oc1nccc[nH+]1	897.4
chloromethyl	ClCc1ncccn1	ClCc1nccc[nH+]1	903.4
methylthio	CSc1ncccn1	CSc1nccc[nH+]1	913.8
carbamoyl	NC(=O)c1ncccn1	NC(=O)c1nccc[nH+]1	920.0